Torsional energies (computed, gas phase, the rest relaxed at each angle, atoms numbered as in the SMILES, hydrogens last, ±0.1 kcal/mol)

**CC[C@@H]1CC=CC(=O)C1**

C1-C2-C3-C4 angle (degrees),energy (kcal/mol)
-150,0.9
-120,2.9
-90,1.4
-60,0.0
-30,2.1
0,5.1
30,2.9
60,0.9
90,2.1
120,4.9
150,2.7
180,0.2

**C[C@@H]1CC[C@@H](N)C1=O**

C4-C5-N6-H18 angle (degrees),energy (kcal/mol)
-150,2.7
-120,4.4
-90,3.9
-60,3.0
-30,2.6
0,2.1
30,0.9
60,0.2
90,0.9
120,0.9
150,0.0
180,0.7